# Calculated electron affinities of radicals (gas phase, 298.15 K, machine-learned potential, ±0.6 kcal/mol)

radical                     anion                        electron affinity (kcal/mol)
COC(=O)c1ccccc1[N]C(C)=O    COC(=O)c1ccccc1[N-]C(C)=O    66.6
[CH2]C(=O)Nc1ccccc1C(=O)OC  [CH2-]C(=O)Nc1ccccc1C(=O)OC  46.1